Bond dissociation enthalpies, computed (gas phase, 298.15 K, machine-learned potential, ±2 kJ/mol)

**CN(C)c1cocc1N**

bond: radicals formed; bond dissociation enthalpy (kJ/mol)
C-H: CN(C)c1co[c]c1N + hydrogen atom, [H]; 502
C-H: CN(C)c1[c]occ1N + hydrogen atom, [H]; 497
C-N: CN(C)c1[c]coc1 + amino radical, [NH2]; 448
C-N: C[N]C + Nc1[c]coc1; 423
C-H: [CH2]N(C)c1cocc1N + hydrogen atom, [H]; 389
N-H: CN(C)c1cocc1[NH] + hydrogen atom, [H]; 363
C-N: methyl radical, [CH3] + C[N]c1cocc1N; 277

**CN(C)c1cocc1S**

C-H: CN(C)c1co[c]c1S + hydrogen atom, [H]; 502
C-H: CN(C)c1[c]occ1S + hydrogen atom, [H]; 498
C-N: C[N]C + Sc1[c]coc1; 425
C-S: CN(C)c1[c]coc1 + sulfanyl radical, [SH]; 393
C-H: [CH2]N(C)c1cocc1S + hydrogen atom, [H]; 388
S-H: CN(C)c1cocc1[S] + hydrogen atom, [H]; 324
C-N: methyl radical, [CH3] + C[N]c1cocc1S; 281